Calculated conformers of C/C(=C\CC(=O)O)C(N)=O (gas phase, atoms numbered as in the SMILES, hydrogens last, ±0.1 kcal/mol):

{"conformer": "1", "shape": "C2-C3-C4-C5 -134°; C3-C4-C5-O6 -3°; C4-C5-O7-H17 180°; C1-C2-C8-N9 154°; C2-C8-N9-H18 -20°", "energy_above_the_lowest_kcal_per_mol": 0.00}
{"conformer": "2", "shape": "C2-C3-C4-C5 83°; C3-C4-C5-O6 -99°; C4-C5-O7-H17 -177°; C1-C2-C8-N9 1°; C2-C8-N9-H18 -177°", "energy_above_the_lowest_kcal_per_mol": 1.00}
{"conformer": "3", "shape": "C2-C3-C4-C5 107°; C3-C4-C5-O6 -126°; C4-C5-O7-H17 180°; C1-C2-C8-N9 -155°; C2-C8-N9-H18 21°", "energy_above_the_lowest_kcal_per_mol": 1.13}
{"conformer": "4", "shape": "C2-C3-C4-C5 -82°; C3-C4-C5-O6 58°; C4-C5-O7-H17 -180°; C1-C2-C8-N9 4°; C2-C8-N9-H18 173°", "energy_above_the_lowest_kcal_per_mol": 1.38}